# Dissociation curves, calculated (isolated molecules, molecules kept rigid in the shapes that they have in contact, zero with the same shapes far apart, from a machine-learned potential, ±0.004 eV)

## C#CC(=C)C and pyrrole (c1cc[nH]c1), C···N

distance (Å): energy (eV)
2.83: -0.116
3.03: -0.209
3.23: -0.231
3.43: -0.218
3.63: -0.193
3.93: -0.151
4.23: -0.114
4.73: -0.070
5.23: -0.043
6.23: -0.018
7.23: -0.010
9.23: -0.003

## O=[N+]([O-])CCCl and hydrogen bromide (Br), O···Br

3.05: -0.068
3.25: -0.157
3.45: -0.176
3.65: -0.165
3.85: -0.142
4.15: -0.105
4.45: -0.075
4.95: -0.041
5.45: -0.023
6.45: -0.008
7.45: -0.003
9.45: 0.000

## NCC[C@@H](F)S and fluoromethane (CF), S···F

3.10: -0.099
3.30: -0.170
3.50: -0.186
3.70: -0.177
3.90: -0.158
4.20: -0.127
4.50: -0.100
5.00: -0.066
5.50: -0.045
6.50: -0.023
7.50: -0.013
9.50: -0.006

## CBCF and acetylene (C#C), B···C

2.43: -0.109
2.63: -0.180
2.83: -0.198
3.03: -0.188
3.23: -0.166
3.53: -0.128
3.83: -0.094
4.33: -0.056
4.83: -0.033
5.83: -0.012
6.83: -0.005
8.83: -0.001

## O=C(F)CO and acetamide (CC(N)=O), H···O

1.34: -0.271
1.54: -0.600
1.74: -0.671
1.94: -0.633
2.14: -0.555
2.44: -0.429
2.74: -0.324
3.24: -0.203
3.74: -0.132
4.74: -0.063
5.74: -0.035
7.74: -0.015

## COC1=CCC1 and trimethylamine (CN(C)C), C···N

3.11: -0.062
3.31: -0.146
3.51: -0.165
3.71: -0.154
3.91: -0.133
4.21: -0.099
4.51: -0.070
5.01: -0.039
5.51: -0.022
6.51: -0.008
7.51: -0.003
9.51: -0.001